Reaction thermochemistry, computed (gas phase, 298.15 K, ±0.5 kcal/mol)

| reaction | reaction enthalpy (kcal/mol) |
| --- | --- |
| O=CCC(=O)C=CO + hydrogen ([H][H]) ⇌ O=CCC(O)C=CO | -8.8 |
| O=CCC(=O)C=CO + hydroxylamine (NO) ⇌ O=CCC(C=CO)=NO + water (O) | -8.3 |
| COCOCCN + methane (C) ⇌ ethylamine (CCN) + COCOC | 6.4 |
| COCOCCN + methane (C) ⇌ CCOCOC + methylamine (CN) | 5.2 |
| CSCC(C)SC + chlorine (ClCl) ⇌ CSCC(C)(Cl)SC + hydrogen chloride (Cl) | -30.4 |
| CSCC(C)SC + methane (C) ⇌ dimethyl sulfide (CSC) + CSC(C)C | 3.5 |